## Geometry (calculated, gas phase, Å, at the energy minimum)

25
C7H12N4O2
C 0.1201 0.2743 -1.3129
C -1.4013 -1.5684 2.4323
H -0.7107 0.8549 -3.8845
N -1.1834 -0.1237 -1.4312
H -1.5388 -1.6622 3.5060
C -1.0236 -0.1392 2.0999
H 3.4243 0.3978 1.1702
N -2.0525 0.7680 2.5237
C 0.9047 0.6407 -2.4981
C 0.2637 0.3736 -3.8315
H -2.3295 -1.8332 1.9288
O 1.4591 0.6500 0.8020
H -2.9108 0.5769 2.0228
H 2.7013 -0.8872 0.1717
H -0.6242 -2.2559 2.1048
H 3.0371 0.7082 -0.5519
H -1.7940 1.7274 2.3380
H 0.9193 0.7407 -4.6142
N -0.7323 -0.0415 0.6542
C 2.7449 0.1864 0.3524
C 0.4120 0.3243 0.0465
H 0.0906 -0.6953 -3.9514
N -1.6962 -0.3009 -0.2558
H -0.0888 0.1359 2.5822
O 2.0091 1.1485 -2.4040

Structure: COc1c(C(C)=O)nnn1[C@H](C)N

26
C9H15NS
C 1.3605 -1.4285 -0.7279
C -1.0388 1.1109 -0.4958
C -0.2842 0.0902 0.3508
H 1.5115 -1.0898 -1.7548
H -1.0606 2.0502 0.0662
N -0.2229 1.3666 -1.6645
H -0.3671 -2.0722 0.3986
H 1.8926 1.2336 -1.7056
H 3.0850 -0.2140 -0.0967
C 1.1332 0.6977 0.3184
C -1.1633 -0.0162 1.5834
H -2.6757 -1.4065 0.8470
H 1.7168 -2.4559 -0.6751
S -2.7395 0.5149 -0.6129
H -0.7953 -1.4258 -1.1714
H -3.3613 -0.0069 1.6789
H 1.3365 1.3507 1.1670
C 1.1033 1.5306 -1.0164
C 2.0845 -0.4905 0.2368
H 1.2375 2.5883 -0.7928
C -2.5640 -0.3373 1.0186
H -1.1857 0.9339 2.1199
H -0.2150 0.5307 -2.2403
H -0.8499 -0.7956 2.2788
H 2.1775 -0.9615 1.2184
C -0.1157 -1.2974 -0.3285

Structure: C1C[C@H]2CN[C@H]3SCC[C@]23C1

26
C9H15NS
H 1.8890 2.1371 1.5254
H -1.6132 0.3950 2.0343
N -2.2090 -0.3994 0.2028
H 1.5342 -1.3575 -1.4198
C 1.1226 1.0823 -0.2465
C 0.0336 -0.6686 1.1030
C 0.1366 -0.0905 -0.3352
C -1.4644 -0.5225 1.4584
H -0.0865 -2.0336 -1.2381
H 0.1364 2.0955 1.3871
C 0.0243 -0.5156 -2.7423
C 0.4705 -1.1113 -1.4185
H 2.1339 0.7351 -0.4744
H -1.8497 -1.3497 2.0512
C 1.0480 1.5179 1.2171
H 0.7013 0.2694 -3.0773
H -1.4279 1.4369 -0.3626
H -0.0728 -1.2568 -3.5321
H -2.3197 -1.3126 -0.2245
S -1.6198 0.1954 -2.4085
H 0.6121 0.2880 2.9911
C 0.9694 0.1859 1.9657
H 0.8796 1.8814 -0.9484
H 1.9620 -0.2664 2.0062
H 0.3173 -1.7216 1.1206
C -1.3079 0.3862 -0.6349

Structure: C1C[C@H]2CN[C@@H]3SCC[C@]23C1

18
C4H4FN3O5S
H 1.6418 -0.0431 -1.8696
N -0.4625 2.0801 2.7460
C 0.1286 2.4879 1.6608
O -0.5003 0.6935 2.5482
N 0.4944 1.5375 0.7598
F 0.3546 3.7476 1.4445
H 2.0266 -1.6580 -1.2251
O 1.6091 -1.5625 1.0261
O -0.8207 -1.9324 1.3461
H 0.9615 -1.4927 -2.6394
S 0.2567 -1.2004 0.8024
C 1.2681 -1.0499 -1.6991
C -1.0882 -0.5259 -1.4036
O -2.0249 -0.2503 -0.4881
N 0.0855 -1.0083 -0.8230
C 0.0776 0.4778 1.3738
O -1.2116 -0.3629 -2.5844
H -2.7964 0.0620 -0.9755

Structure: CN(C(=O)O)S(=O)(=O)c1nc(F)no1

32
C11H18O3
C 3.3871 -1.5688 -0.6941
H -3.8914 -3.3420 0.7169
H 4.0521 -2.1880 -1.2787
O 3.0249 1.6880 0.2556
H -1.0823 1.0871 -0.0391
C -2.5278 -0.4499 0.1169
H -4.6261 -1.7475 0.9989
H -3.2376 0.1640 0.6845
C -0.7585 0.0706 1.7907
H -0.1104 -1.8017 -0.1012
H 2.3496 3.1037 -2.3584
H -2.7924 -0.3797 -0.9467
H -0.4422 -0.8193 -1.5207
C 2.2567 -1.0879 -1.2057
H -0.2938 2.1188 1.9617
H 1.0641 3.6155 -1.2750
O 1.2560 1.0848 -1.0064
C -0.3718 1.1580 2.4557
C 2.2037 1.9455 -0.5855
H -0.8215 -0.8831 2.3033
H 2.7642 3.9744 -0.8655
H 3.6750 -1.3417 0.3234
C -0.1172 -0.7779 -0.4773
H 1.6432 -0.1485 0.6040
C -3.9088 -2.3064 0.3901
H -4.2306 -2.2641 -0.6552
C 1.3003 -0.2448 -0.4247
C 2.0889 3.2536 -1.3121
C -1.1112 0.0596 0.3327
O -2.6069 -1.7933 0.5408
H 1.9818 -1.2980 -2.2340
H -0.1171 1.1189 3.5049

Structure: C=C[C@H](COC)C[C@@H](C=C)OC(C)=O

23
C6H13NO2S
H 2.8098 0.5702 2.9672
H 0.1045 0.9598 -1.1860
H -2.4428 -0.2937 -2.2954
C 1.8009 0.1793 2.8571
H 1.0816 0.8449 3.3251
C -1.7818 0.5531 -2.1133
H 1.7424 -0.8266 3.2626
C -0.1346 -0.5534 1.0638
H -0.1703 -1.4787 1.6275
H -1.5040 0.9926 -3.0703
O 2.4076 -0.8205 0.5417
H -2.3298 1.3018 -1.5415
S 1.5022 0.1311 1.1163
O 1.4827 1.4820 0.6315
H -1.0376 1.4302 0.8983
H 0.5535 -0.5447 -3.1049
H -0.4131 -1.8159 -2.3411
C 0.2274 -0.9550 -2.1500
N -0.9924 -0.5006 -0.1023
H 1.1081 -1.2868 -1.6028
C -0.5398 0.0965 -1.3703
H -2.1838 0.1530 1.5753
C -1.2907 0.3816 1.0112

Structure: CC(C)[N@]1C[C@@H]1S(C)(=O)=O